Isomers, computed (gas phase, 298.15 K, machine-learned potential, ±1.6 kJ/mol)

C13H23NO3S:

| isomer | enthalpy above the lowest of these (kJ/mol) |
| --- | --- |
| CC[C@H](C)[C@@]1(C)O[C@H]2CCCS[C@@]2(NC(C)=O)O1 | 9.4 |
| CC[C@H](C)[C@]1(C)O[C@H]2CCCS[C@@]2(NC(C)=O)O1 | 0.0 |
| CC[C@H](C)[C@]1(C)O[C@H]2CCCS[C@]2(NC(C)=O)O1 | 20.1 |
| CC[C@H](C)[C@]1(C)O[C@@H]2CCCS[C@@]2(NC(C)=O)O1 | 29.3 |

C7H7FN2O:

| isomer | enthalpy above the lowest of these (kJ/mol) |
| --- | --- |
| CC(=O)Nc1cccc(F)n1 | 0.1 |
| O=N[C@H](F)Cc1ccncc1 | 317.1 |
| CC(=O)Nc1cncc(F)c1 | 55.2 |
| CC(=O)Nc1cccnc1F | 25.0 |
| CC(=O)Nc1cnccc1F | 54.1 |
| CC(=O)Nc1ccc(F)cn1 | 31.1 |
| CC(=O)Nc1ccncc1F | 50.2 |
| NC(=O)Nc1ccc(F)cc1 | 0.0 |